Distorted molecules, computed positions (Å) and forces (eV/Å, ±0.009). Atoms in the order of the SMILES, hydrogens last

C=C(C)CNC(=O)[C@H](N)CCl:

Energy above the relaxed shape: 0.520 eV

atom	x (Å)	y (Å)	z (Å)	Fx (eV/Å)	Fy (eV/Å)	Fz (eV/Å)
C1	1.550	-2.720	-1.660	-0.128	0.419	0.610
C2	1.089	-2.003	-0.596	-1.269	-1.724	-2.726
C3	1.872	-1.398	0.426	3.420	-0.761	1.797
C4	-0.384	-1.835	-0.438	-1.004	1.104	-1.151
N5	-0.801	-0.428	-0.507	0.073	1.422	-0.067
C6	-1.088	0.318	0.601	0.667	-1.897	-0.403
O7	-1.108	-0.164	1.726	-0.157	0.257	0.012
C8	-1.399	1.772	0.366	-0.439	-0.437	0.238
N9	-1.063	2.208	-0.974	0.956	-0.367	0.321
C10	-0.775	2.535	1.506	0.147	3.743	-1.105
Cl11	1.033	2.639	1.318	-0.484	-0.283	0.064
H12	2.626	-2.909	-1.789	-0.586	0.144	0.029
H13	0.858	-3.137	-2.418	0.522	0.305	0.670
H14	2.960	-1.615	0.255	-0.799	0.293	0.048
H15	1.787	-0.349	0.528	-0.381	1.175	-0.110
H16	1.684	-1.808	1.427	-0.327	0.012	-0.220
H17	-0.965	-2.307	-1.228	0.311	-0.439	-0.055
H18	-0.749	-2.192	0.497	-0.078	-0.305	0.813
H19	-0.734	0.136	-1.372	-0.035	-0.823	0.718
H20	-2.497	1.808	0.485	0.332	0.266	-0.001
H21	-0.076	2.502	-0.996	-0.651	-0.105	-0.024
H22	-1.630	2.992	-1.188	-0.347	0.804	-0.443
H23	-0.982	2.169	2.469	-0.183	-0.745	0.936
H24	-1.095	3.660	1.465	0.442	-2.059	0.050

Nc1ccc(CC(=O)C(=O)CS)cc1:

Energy above the relaxed shape: 0.303 eV

atom	x (Å)	y (Å)	z (Å)	Fx (eV/Å)	Fy (eV/Å)	Fz (eV/Å)
N1	-2.789	0.898	-2.768	1.190	-0.723	-0.290
C2	-1.657	0.854	-1.926	-1.136	1.873	1.213
C3	-1.671	1.638	-0.737	1.331	-0.558	0.381
C4	-0.520	1.690	0.107	-1.334	-1.570	-3.219
C5	0.623	0.973	-0.268	0.548	0.150	0.317
C6	1.842	1.010	0.670	-1.799	-1.960	-0.101
C7	1.516	-0.065	1.731	0.378	1.412	-0.075
O8	1.124	0.190	2.852	-0.015	-0.101	-0.228
C9	1.708	-1.517	1.328	-1.192	-0.520	0.987
O10	2.451	-1.815	0.442	0.683	-0.270	-0.749
C11	0.878	-2.531	2.138	0.678	0.710	-0.482
S12	-0.848	-2.409	1.628	-0.232	0.649	0.324
C13	0.630	0.222	-1.456	-0.312	0.740	0.487
C14	-0.493	0.216	-2.273	0.593	-0.915	-0.554
H15	-2.810	0.069	-3.357	-0.440	0.399	0.163
H16	-3.649	1.083	-2.291	-0.228	-0.142	0.079
H17	-2.554	2.196	-0.449	-0.024	-0.061	-0.113
H18	-0.580	2.248	0.973	0.138	1.036	1.688
H19	2.704	0.712	0.127	0.864	-0.087	-0.376
H20	1.924	1.960	1.119	0.259	0.940	0.617
H21	0.979	-2.341	3.200	-0.024	-0.087	0.075
H22	1.229	-3.512	1.866	0.051	-0.352	0.033
H23	-1.069	-1.226	2.271	0.008	-0.553	-0.333
H24	1.517	-0.311	-1.764	0.037	-0.033	0.085
H25	-0.454	-0.338	-3.206	-0.023	0.024	0.072